Interaction energies, calculated (gas phase, molecules kept rigid in the shapes that they have in contact, zero with the same shapes far apart, ±0.1 kcal/mol):

**NCCBr and F (hydrogen fluoride), N···H**

| distance (Å) | interaction energy (kcal/mol) |
| --- | --- |
| 1.25 | -3.0 |
| 1.45 | -12.6 |
| 1.65 | -14.6 |
| 1.85 | -13.6 |
| 2.05 | -11.6 |
| 2.35 | -8.5 |
| 2.65 | -6.0 |
| 3.15 | -3.3 |
| 3.65 | -1.9 |
| 4.65 | -0.7 |
| 5.65 | -0.3 |
| 7.65 | -0.1 |

**C=C=CCS and CN(C)C (trimethylamine), S···N**

| distance (Å) | interaction energy (kcal/mol) |
| --- | --- |
| 3.02 | -3.2 |
| 3.22 | -5.7 |
| 3.42 | -6.3 |
| 3.62 | -6.0 |
| 3.82 | -5.3 |
| 4.12 | -4.1 |
| 4.42 | -3.0 |
| 4.92 | -1.8 |
| 5.42 | -1.0 |
| 6.42 | -0.4 |
| 7.42 | -0.2 |
| 9.42 | -0.1 |

**C#CCCN=O and FC(F)F (fluoroform), N···C**

| distance (Å) | interaction energy (kcal/mol) |
| --- | --- |
| 2.95 | -2.8 |
| 3.15 | -4.3 |
| 3.35 | -4.6 |
| 3.55 | -4.4 |
| 3.75 | -4.0 |
| 4.05 | -3.3 |
| 4.35 | -2.6 |
| 4.85 | -1.7 |
| 5.35 | -1.1 |
| 6.35 | -0.5 |
| 7.35 | -0.2 |
| 9.35 | -0.1 |

**CCCC (butane) and OCCO (ethylene glycol), C···O**

| distance (Å) | interaction energy (kcal/mol) |
| --- | --- |
| 3.04 | -1.0 |
| 3.24 | -2.3 |
| 3.44 | -2.6 |
| 3.64 | -2.4 |
| 3.84 | -2.1 |
| 4.14 | -1.6 |
| 4.44 | -1.1 |
| 4.94 | -0.6 |
| 5.44 | -0.4 |
| 6.44 | -0.2 |
| 7.44 | -0.1 |
| 9.44 | 0.0 |

**C[C@@H](Cl)[N+](=O)[O-] and C=C (ethylene), N···C**

| distance (Å) | interaction energy (kcal/mol) |
| --- | --- |
| 2.89 | -1.7 |
| 3.09 | -3.2 |
| 3.29 | -3.6 |
| 3.49 | -3.4 |
| 3.69 | -3.0 |
| 3.99 | -2.3 |
| 4.29 | -1.8 |
| 4.79 | -1.1 |
| 5.29 | -0.7 |
| 6.29 | -0.3 |
| 7.29 | -0.2 |
| 9.29 | -0.1 |

**C=C=CCCl and CC(=O)O (acetic acid), Cl···H**

| distance (Å) | interaction energy (kcal/mol) |
| --- | --- |
| 2.00 | -2.9 |
| 2.20 | -4.9 |
| 2.40 | -5.4 |
| 2.60 | -5.1 |
| 2.80 | -4.6 |
| 3.10 | -3.8 |
| 3.40 | -3.1 |
| 3.90 | -2.1 |
| 4.40 | -1.4 |
| 5.40 | -0.6 |
| 6.40 | -0.3 |
| 8.40 | -0.1 |